Tautomeric equilibria, calculated (gas phase, 298.15 K, machine-learned potential, ±0.6 kcal/mol)

| tautomer A | tautomer B | ΔH (A to B) (kcal/mol) | ΔG (A to B) (kcal/mol) | B at equilibrium (%) |
| --- | --- | --- | --- | --- |
| C#CN1CCC(NC(C)=O)CC1=O | C#CN1CCC(NC(=C)O)CC1=O | 24.8 | 25.8 | <1 |
| C#CN1CCC(NC(C)=O)CC1=O | C#CN1CCC(N=C(C)O)C=C1O | 30.7 | 31.2 | <1 |
| C#CN1CCC(NC(C)=O)CC1=O | C#CN1CCC(NC(C)=O)C=C1O | 17.0 | 16.9 | <1 |
| C#CN1CCC(NC(C)=O)CC1=O | C#CN1CCC(N=C(C)O)CC1=O | 12.4 | 12.8 | <1 |
| O=COC(=O)CC(=O)O | O=COC(O)=CC(=O)O | 6.8 | 8.0 | <1 |
| O=COC(=O)CC(=O)O | O=COC(=O)C=C(O)O | 6.1 | 7.2 | <1 |
| CSCC(=O)N(C)CF | CSC=C(O)N(C)CF | 23.2 | 23.7 | <1 |
| CN(C)COC(=O)CCN | CN(C)COC(O)=CCN | 22.3 | 23.0 | <1 |
| CC(=O)NCOc1cccc(N)c1 | C=C(O)NCOc1cccc(N)c1 | 25.0 | 25.4 | <1 |
| CC(=O)NCOc1cccc(N)c1 | CC(O)=NCOc1cccc(N)c1 | 12.2 | 12.9 | <1 |
| CN(CO)C(=O)CS(C)(=O)=O | CN(CO)C(O)=CS(C)(=O)=O | 14.8 | 14.7 | <1 |